Computed tautomeric equilibria (isolated molecules, 298.15 K, ±0.013 to 0.03 eV)

tautomer A: tautomer B, ΔH (A to B) (eV), ΔG (A to B) (eV)
COC(O)=C(Cl)CO: COC(=O)C(Cl)CO, -1.127, -1.113
C=CC(F)=CO: C=CC(F)C=O, -0.054, -0.086
C#CC1CCC(O)=C(C(F)(F)F)C1: C#CC1CCC(=O)C(C(F)(F)F)C1, -0.262, -0.264
C#CC1CC=C(O)C(C(F)(F)F)C1: C#CC1CCC(=O)C(C(F)(F)F)C1, -0.365, -0.367
CCc1cccc(CC=C(O)OC)c1: CCc1cccc(CCC(=O)OC)c1, -1.129, -1.115
CCC1C=C(O)N(S)C1: CCC1CC(=O)N(S)C1, -0.922, -0.968
CC=C1C=NC(C)=N1: C=Cc1c[nH]c(C)n1, -0.365, -0.372
C=Cc1cnc(C)[nH]1: C=Cc1c[nH]c(C)n1, -0.005, -0.002
C=CC1=CNC(=C)N1: C=Cc1c[nH]c(C)n1, -1.116, -1.140